Computed positions (Å), a relaxed molecule. Atoms in no particular order

atom x y z
H1 2.578 -2.074 -0.512
C2 1.205 2.327 -0.872
C3 1.873 -0.047 -0.396
C4 0.133 0.624 -2.157
H5 -3.223 -2.180 2.691
C6 1.386 -0.056 1.058
H7 -1.996 3.615 -3.649
H8 1.899 2.621 -0.096
H9 0.625 4.343 -1.297
C10 -0.603 1.593 -2.832
H11 -0.442 -1.625 -0.483
C12 0.480 -2.001 -0.032
H13 -1.303 1.296 -3.601
C14 -0.573 -1.172 2.185
C15 -1.112 -2.458 2.771
H16 2.916 0.272 -0.406
C17 0.668 -1.369 1.344
H18 1.599 -1.629 -1.899
O19 1.540 0.837 1.856
H20 -2.678 -3.294 3.963
H21 1.378 -1.979 1.913
H22 -1.365 -0.689 1.604
C23 0.478 3.298 -1.539
H24 -0.023 -0.412 -2.423
H25 0.415 -3.086 0.017
H26 -1.248 4.791 -2.747
C27 -0.439 2.944 -2.532
H28 -0.356 -0.492 3.014
H29 -2.480 -1.528 4.140
N30 -1.127 3.927 -3.248
C31 1.699 -1.506 -0.823
C32 -2.458 -2.366 3.445
C33 1.052 0.969 -1.169
O34 -0.497 -3.500 2.708

SMILES: CC(=O)C[C@H]1CC[C@@H](c2ccc(N)cc2)C1=O